**Bond lengths and angles, calculated (gas phase, atoms numbered as in the SMILES, hydrogens last)**

CSc1ccc(N(C)OC(C)(C)C)cc1OC(F)(F)F:

{"bond": "C1-S2", "length_angstrom": 1.796}
{"bond": "S2-C3", "length_angstrom": 1.757}
{"bond": "C3:C4", "length_angstrom": 1.397}
{"bond": "C4:C5", "length_angstrom": 1.388}
{"bond": "C5:C6", "length_angstrom": 1.395}
{"bond": "C6-N7", "length_angstrom": 1.424}
{"bond": "N7-C8", "length_angstrom": 1.460}
{"bond": "N7-O9", "length_angstrom": 1.421}
{"bond": "O9-C10", "length_angstrom": 1.449}
{"bond": "C10-C11", "length_angstrom": 1.519}
{"bond": "C10-C12", "length_angstrom": 1.517}
{"bond": "C10-C13", "length_angstrom": 1.520}
{"bond": "C6:C14", "length_angstrom": 1.391}
{"bond": "C14:C15", "length_angstrom": 1.383}
{"bond": "C15-O16", "length_angstrom": 1.401}
{"bond": "O16-C17", "length_angstrom": 1.348}
{"bond": "C17-F18", "length_angstrom": 1.330}
{"bond": "C17-F19", "length_angstrom": 1.320}
{"bond": "C17-F20", "length_angstrom": 1.338}
{"bond": "C15:C3", "length_angstrom": 1.393}

{"angle": "C1-S2-C3", "value_degrees": 101.6}
{"angle": "S2-C3-C4", "value_degrees": 125.4}
{"angle": "S2-C3-C15", "value_degrees": 117.8}
{"angle": "C4-C3-C15", "value_degrees": 116.8}
{"angle": "C3-C4-C5", "value_degrees": 121.1}
{"angle": "C4-C5-C6", "value_degrees": 120.8}
{"angle": "C5-C6-N7", "value_degrees": 118.7}
{"angle": "C5-C6-C14", "value_degrees": 119.0}
{"angle": "N7-C6-C14", "value_degrees": 122.3}
{"angle": "C6-N7-C8", "value_degrees": 113.2}
{"angle": "C6-N7-O9", "value_degrees": 109.8}
{"angle": "C8-N7-O9", "value_degrees": 106.0}
{"angle": "N7-O9-C10", "value_degrees": 111.1}
{"angle": "O9-C10-C11", "value_degrees": 109.9}

CNC(=O)[C@@]12CC[C@@H](C)[C@@]1(S)[C@@](Br)(C(=O)O)[C@H](OC)C2:

{"bond": "C1-N2", "length_angstrom": 1.449}
{"bond": "N2-C3", "length_angstrom": 1.347}
{"bond": "C3=O4", "length_angstrom": 1.226}
{"bond": "C3-C5", "length_angstrom": 1.541}
{"bond": "C5-C6", "length_angstrom": 1.528}
{"bond": "C6-C7", "length_angstrom": 1.554}
{"bond": "C7-C8", "length_angstrom": 1.566}
{"bond": "C8-C9", "length_angstrom": 1.524}
{"bond": "C8-C10", "length_angstrom": 1.560}
{"bond": "C10-S11", "length_angstrom": 1.870}
{"bond": "C10-C12", "length_angstrom": 1.548}
{"bond": "C12-Br13", "length_angstrom": 1.960}
{"bond": "C12-C14", "length_angstrom": 1.530}
{"bond": "C14=O15", "length_angstrom": 1.200}
{"bond": "C14-O16", "length_angstrom": 1.344}
{"bond": "C12-C17", "length_angstrom": 1.599}
{"bond": "C17-O18", "length_angstrom": 1.407}
{"bond": "O18-C19", "length_angstrom": 1.420}
{"bond": "C17-C20", "length_angstrom": 1.547}
{"bond": "C10-C5", "length_angstrom": 1.561}
{"bond": "C20-C5", "length_angstrom": 1.529}

{"angle": "C1-N2-C3", "value_degrees": 119.9}
{"angle": "N2-C3-O4", "value_degrees": 120.6}
{"angle": "N2-C3-C5", "value_degrees": 118.8}
{"angle": "O4-C3-C5", "value_degrees": 120.6}
{"angle": "C3-C5-C6", "value_degrees": 112.3}
{"angle": "C3-C5-C10", "value_degrees": 112.5}
{"angle": "C3-C5-C20", "value_degrees": 105.8}
{"angle": "C6-C5-C10", "value_degrees": 102.0}
{"angle": "C6-C5-C20", "value_degrees": 122.2}
{"angle": "C10-C5-C20", "value_degrees": 101.5}
{"angle": "C5-C6-C7", "value_degrees": 104.7}
{"angle": "C6-C7-C8", "value_degrees": 109.3}
{"angle": "C7-C8-C9", "value_degrees": 112.0}
{"angle": "C7-C8-C10", "value_degrees": 101.3}

CNC(=O)[C@@]12CC[C@@H](C)[C@]1(S)[C@@](Br)(C(=O)O)[C@@H](OC)C2:

{"bond": "C1-N2", "length_angstrom": 1.448}
{"bond": "N2-C3", "length_angstrom": 1.354}
{"bond": "C3=O4", "length_angstrom": 1.220}
{"bond": "C3-C5", "length_angstrom": 1.539}
{"bond": "C5-C6", "length_angstrom": 1.538}
{"bond": "C6-C7", "length_angstrom": 1.519}
{"bond": "C7-C8", "length_angstrom": 1.530}
{"bond": "C8-C9", "length_angstrom": 1.522}
{"bond": "C8-C10", "length_angstrom": 1.565}
{"bond": "C10-S11", "length_angstrom": 1.838}
{"bond": "C10-C12", "length_angstrom": 1.559}
{"bond": "C12-Br13", "length_angstrom": 1.991}
{"bond": "C12-C14", "length_angstrom": 1.515}
{"bond": "C14=O15", "length_angstrom": 1.202}
{"bond": "C14-O16", "length_angstrom": 1.340}
{"bond": "C12-C17", "length_angstrom": 1.543}
{"bond": "C17-O18", "length_angstrom": 1.423}
{"bond": "O18-C19", "length_angstrom": 1.423}
{"bond": "C17-C20", "length_angstrom": 1.526}
{"bond": "C10-C5", "length_angstrom": 1.595}
{"bond": "C20-C5", "length_angstrom": 1.546}

{"angle": "C1-N2-C3", "value_degrees": 119.0}
{"angle": "N2-C3-O4", "value_degrees": 121.6}
{"angle": "N2-C3-C5", "value_degrees": 116.7}
{"angle": "O4-C3-C5", "value_degrees": 121.7}
{"angle": "C3-C5-C6", "value_degrees": 108.3}
{"angle": "C3-C5-C10", "value_degrees": 112.0}
{"angle": "C3-C5-C20", "value_degrees": 113.0}
{"angle": "C6-C5-C10", "value_degrees": 103.4}
{"angle": "C6-C5-C20", "value_degrees": 113.7}
{"angle": "C10-C5-C20", "value_degrees": 106.0}
{"angle": "C5-C6-C7", "value_degrees": 104.6}
{"angle": "C6-C7-C8", "value_degrees": 104.6}
{"angle": "C7-C8-C9", "value_degrees": 112.1}
{"angle": "C7-C8-C10", "value_degrees": 104.5}

[SiH3]/C=C/CBr:

{"bond": "Si1-C2", "length_angstrom": 1.855}
{"bond": "C2=C3", "length_angstrom": 1.339}
{"bond": "C3-C4", "length_angstrom": 1.485}
{"bond": "C4-Br5", "length_angstrom": 1.958}

{"angle": "Si1-C2-C3", "value_degrees": 122.6}
{"angle": "C2-C3-C4", "value_degrees": 123.6}
{"angle": "C3-C4-Br5", "value_degrees": 110.1}

CC(=O)N[C@@H](Br)CCCCO:

{"bond": "C1-C2", "length_angstrom": 1.506}
{"bond": "C2=O3", "length_angstrom": 1.214}
{"bond": "C2-N4", "length_angstrom": 1.375}
{"bond": "N4-C5", "length_angstrom": 1.408}
{"bond": "C5-Br6", "length_angstrom": 2.008}
{"bond": "C5-C7", "length_angstrom": 1.516}
{"bond": "C7-C8", "length_angstrom": 1.539}
{"bond": "C8-C9", "length_angstrom": 1.527}
{"bond": "C9-C10", "length_angstrom": 1.518}
{"bond": "C10-O11", "length_angstrom": 1.429}

{"angle": "C1-C2-O3", "value_degrees": 123.3}
{"angle": "C1-C2-N4", "value_degrees": 114.4}
{"angle": "O3-C2-N4", "value_degrees": 122.3}
{"angle": "C2-N4-C5", "value_degrees": 120.9}
{"angle": "N4-C5-Br6", "value_degrees": 111.0}
{"angle": "N4-C5-C7", "value_degrees": 113.6}
{"angle": "Br6-C5-C7", "value_degrees": 108.2}
{"angle": "C5-C7-C8", "value_degrees": 115.1}
{"angle": "C7-C8-C9", "value_degrees": 114.3}
{"angle": "C8-C9-C10", "value_degrees": 114.3}
{"angle": "C9-C10-O11", "value_degrees": 112.6}

C[Si](C)(C)N1CCC[C@@H](S(=O)(=O)c2ccccc2)C1:

{"bond": "C1-Si2", "length_angstrom": 1.866}
{"bond": "Si2-C3", "length_angstrom": 1.871}
{"bond": "Si2-C4", "length_angstrom": 1.864}
{"bond": "Si2-N5", "length_angstrom": 1.733}
{"bond": "N5-C6", "length_angstrom": 1.457}
{"bond": "C6-C7", "length_angstrom": 1.523}
{"bond": "C7-C8", "length_angstrom": 1.526}
{"bond": "C8-C9", "length_angstrom": 1.527}
{"bond": "C9-S10", "length_angstrom": 1.785}
{"bond": "S10=O11", "length_angstrom": 1.435}
{"bond": "S10=O12", "length_angstrom": 1.436}
{"bond": "S10-C13", "length_angstrom": 1.767}
{"bond": "C13:C14", "length_angstrom": 1.392}
{"bond": "C14:C15", "length_angstrom": 1.390}
{"bond": "C15:C16", "length_angstrom": 1.392}
{"bond": "C16:C17", "length_angstrom": 1.391}
{"bond": "C17:C18", "length_angstrom": 1.390}
{"bond": "C9-C19", "length_angstrom": 1.528}
{"bond": "C19-N5", "length_angstrom": 1.453}
{"bond": "C18:C13", "length_angstrom": 1.391}

{"angle": "C1-Si2-C3", "value_degrees": 109.0}
{"angle": "C1-Si2-C4", "value_degrees": 110.2}
{"angle": "C1-Si2-N5", "value_degrees": 108.0}
{"angle": "C3-Si2-C4", "value_degrees": 108.9}
{"angle": "C3-Si2-N5", "value_degrees": 112.3}
{"angle": "C4-Si2-N5", "value_degrees": 108.5}
{"angle": "Si2-N5-C6", "value_degrees": 120.9}
{"angle": "Si2-N5-C19", "value_degrees": 119.9}
{"angle": "C6-N5-C19", "value_degrees": 111.3}
{"angle": "N5-C6-C7", "value_degrees": 110.7}
{"angle": "C6-C7-C8", "value_degrees": 111.0}
{"angle": "C7-C8-C9", "value_degrees": 109.2}
{"angle": "C8-C9-S10", "value_degrees": 109.1}
{"angle": "C8-C9-C19", "value_degrees": 110.5}